**Enthalpies of homolysis (calculated, isolated molecules, 298.15 K, ±0.5 kcal/mol)**

CCc1cc2ccc(C(C)(C)C)cc2o1:

| bond | radicals formed | enthalpy of homolysis (kcal/mol) |
| --- | --- | --- |
| C-C | [CH3] + [CH2]c1cc2ccc(C(C)(C)C)cc2o1 | 74.3 |
| C-C | CCc1cc2ccc([C](C)C)cc2o1 + [CH3] | 75.6 |
| C-H | C[CH]c1cc2ccc(C(C)(C)C)cc2o1 + [H] | 84.0 |
| C-C | CCc1cc2cc[c]cc2o1 + C[C](C)C | 98.5 |
| C-H | [CH2]C(C)(C)c1ccc2cc(CC)oc2c1 + [H] | 102.0 |
| C-H | [CH2]Cc1cc2ccc(C(C)(C)C)cc2o1 + [H] | 102.1 |
| C-H | CCc1cc2c[c]c(C(C)(C)C)cc2o1 + [H] | 111.8 |
| C-C | [CH2]C + CC(C)(C)c1ccc2c[c]oc2c1 | 112.1 |
| C-H | CCc1cc2[c]cc(C(C)(C)C)cc2o1 + [H] | 113.0 |
| C-H | CCc1cc2ccc(C(C)(C)C)[c]c2o1 + [H] | 113.6 |
| C-H | CCc1[c]c2ccc(C(C)(C)C)cc2o1 + [H] | 119.9 |

COc1cc2ccc(C(C)C)cc2o1:

| bond | radicals formed | enthalpy of homolysis (kcal/mol) |
| --- | --- | --- |
| C-O | [CH3] + CC(C)c1ccc2cc([O])oc2c1 | 45.4 |
| C-C | C[CH]c1ccc2cc(OC)oc2c1 + [CH3] | 75.6 |
| C-H | COc1cc2ccc([C](C)C)cc2o1 + [H] | 86.3 |
| C-H | [CH2]Oc1cc2ccc(C(C)C)cc2o1 + [H] | 99.4 |
| C-C | COc1cc2cc[c]cc2o1 + C[CH]C | 100.9 |
| C-H | [CH2]C(C)c1ccc2cc(OC)oc2c1 + [H] | 101.5 |
| C-O | C[O] + CC(C)c1ccc2c[c]oc2c1 | 110.4 |
| C-H | COc1cc2c[c]c(C(C)C)cc2o1 + [H] | 112.4 |
| C-H | COc1cc2[c]cc(C(C)C)cc2o1 + [H] | 113.2 |
| C-H | COc1cc2ccc(C(C)C)[c]c2o1 + [H] | 114.4 |
| C-H | COc1[c]c2ccc(C(C)C)cc2o1 + [H] | 120.9 |

CC#CBC[SiH3]:

| bond | radicals formed | enthalpy of homolysis (kcal/mol) |
| --- | --- | --- |
| C-Si | [CH2]BC#CC + [SiH3] | 83.4 |
| C-H | [CH2]C#CBC[SiH3] + [H] | 89.4 |
| Si-H | CC#CBC[SiH2] + [H] | 90.3 |
| C-H | CC#CB[CH][SiH3] + [H] | 96.5 |
| B-H | CC#C[B]C[SiH3] + [H] | 100.6 |
| C-B | [BH]C#CC + [CH2][SiH3] | 101.6 |
| C-C | [CH3] + [C]#CBC[SiH3] | 124.9 |
| C-B | [C]#CC + [BH]C[SiH3] | 146.4 |

CP(C)(=O)CC(=O)CCO:

| bond | radicals formed | enthalpy of homolysis (kcal/mol) |
| --- | --- | --- |
| C-P | C[P](C)=O + [CH2]C(=O)CCO | 83.4 |
| C-C | [CH2]C(=O)CP(C)(C)=O + [CH2]O | 85.8 |
| C-P | [CH3] + C[P](=O)CC(=O)CCO | 87.8 |
| C-C | [CH2]P(C)(C)=O + O=[C]CCO | 89.1 |
| C-C | CP(C)(=O)C[C]=O + [CH2]CO | 90.8 |
| C-H | CP(C)(=O)CC(=O)C[CH]O + [H] | 93.1 |
| C-H | CP(C)(=O)CC(=O)[CH]CO + [H] | 93.4 |
| C-H | CP(C)(=O)[CH]C(=O)CCO + [H] | 97.5 |
| C-O | [CH2]CC(=O)CP(C)(C)=O + [OH] | 98.3 |
| C-H | [CH2]P(C)(=O)CC(=O)CCO + [H] | 103.1 |
| O-H | CP(C)(=O)CC(=O)CC[O] + [H] | 109.8 |